## Geometry of C=CC[C@@H]1NC(=O)[C@H]1[S@](C)=O, C7H11NO2S, calculated (gas phase, Å, at the energy minimum)

Rotational constants (GHz): 1.697, 0.586, 0.464

22
C=CC[C@@H]1NC(=O)[C@H]1[S@](C)=O
H 1.888 3.000 1.381
H 0.430 1.606 -0.075
C -0.627 0.395 1.504
H -1.140 0.330 -1.624
H -2.803 -2.865 -2.485
C 0.524 0.699 0.521
C -2.377 -1.918 -2.185
H -3.060 -1.096 -2.016
N -0.909 -0.767 0.853
S 2.156 0.648 1.275
O 3.134 0.839 0.179
H 0.417 -0.225 -2.251
C 1.977 2.214 2.129
C 0.122 -0.619 -0.182
H -0.403 -2.604 -2.222
H 1.092 2.166 2.763
H 0.889 -1.394 -0.124
H 2.874 2.362 2.724
C -0.416 -0.487 -1.596
C -1.062 -1.761 -2.043
H -1.624 -1.461 0.999
O -1.082 0.939 2.475